Computed heats of reaction (gas phase, 298.15 K, from a machine-learned potential, ±0.03 eV)

reaction: ΔH (eV); ΔG (eV); log10 K
- CC(=O)C(N)C(=O)NCC(N)=O + chlorine, ClCl → CC(=O)C(N)(Cl)C(=O)NCC(N)=O + hydrogen chloride, Cl: -1.223; -1.167; 19.7
- CC(=O)C(N)C(=O)NCC(N)=O + methylamine, CN → CN=C(C)C(N)C(=O)NCC(N)=O + water, O: -0.058; 0.000; 0.0
- CC(=O)C(N)C(=O)NCC(N)=O + water, O → CC(O)(O)C(N)C(=O)NCC(N)=O: -0.374; 0.182; -3.1
- CC(=O)C(N)C(=O)NCC(N)=O + hydroxylamine, NO → CC(=NO)C(N)C(=O)NCC(N)=O + water, O: -0.396; -0.317; 5.4
- CC(=O)C(N)C(=O)NCC1CC1 + water, O → CC(=O)C(N)C(=O)O + aminomethylcyclopropane, NCC1CC1: 0.401; 0.321; -5.4
- CC(=O)C(N)C(=O)NCC1CC1 + hydrogen, [H][H] → CCCCNC(=O)C(N)C(C)=O: -1.559; -1.227; 20.7
- CC(=O)C(N)C(=O)NCC1CC1 + chlorine, ClCl → CC(=O)C(N)C(=O)NCC1CC1Cl + hydrogen chloride, Cl: -1.221; -1.190; 20.1
- CC(=O)C(N)C(=O)NCC1CC1 + hydrogen, [H][H] → CC(O)C(N)C(=O)NCC1CC1: -0.647; -0.257; 4.4
- CC(=O)C(N)C(=O)NCC=O + water, O → CC(O)(O)C(N)C(=O)NCC=O: -0.307; 0.229; -3.9
- CC(=O)C(N)C(=O)NCC=O + hydroxylamine, NO → CC(=O)C(N)C(=O)NCC=NO + water, O: -0.504; -0.433; 7.3
- CC(=O)C(N)C(=O)NCC=O + methylamine, CN → CN=CCNC(=O)C(N)C(C)=O + water, O: -0.113; -0.061; 1.0
- CC(=O)C(N)C(=O)NCC=O + hydrogen, [H][H] → CC(=O)C(N)C(=O)NCCO: -0.836; -0.433; 7.3